## Reaction enthalpies from bond strengths (computed, gas phase, 298.15 K, bond dissociation enthalpies in kJ/mol, ±1.9 kJ/mol)

C=C(O)CC(=O)O + hydrogen chloride (Cl) -> C=C(O)C(Cl)C(=O)O + hydrogen ([H][H])
Broken: C-H in C=C(O)CC(=O)O 328.9, Cl-H in hydrogen chloride (Cl) 431.1
Formed: C-Cl in C=C(O)C(Cl)C(=O)O 239.2, H-H in hydrogen ([H][H]) 435.4
ΔH = 760.0 - 674.6 = 85.4 kJ/mol